Vibrations of CC[C@H]1CN(C)CCO1, C7H15NO (calculated, gas phase, harmonic)

Harmonic vibrations (cm^-1): 86, 129, 173, 192, 240, 265, 302, 325, 380, 419, 439, 481, 519, 620, 770, 830, 874, 921, 948, 981, 1013, 1060, 1082, 1106, 1110, 1130, 1158, 1174, 1186, 1200, 1234, 1277, 1285, 1319, 1327, 1334, 1368, 1394, 1403, 1416, 1422, 1431, 1459, 1481, 1487, 1494, 1499, 1504, 1505, 1512, 1517, 2917, 2929, 2944, 2975, 3006, 3036, 3042, 3068, 3071, 3074, 3080, 3110, 3114, 3121, 3135
Zero-point energy: 5.976 eV
Entropy at 298.15 K (vibrations below 60 cm^-1 counted as 60): 390.9 J/(mol K)
Rotational constants (GHz): 3.252, 1.051, 0.842